Calculated isomers of C6H11ClO2 (isolated molecules, 298.15 K, from a machine-learned potential, ±0.19 kcal/mol):

isomer: enthalpy above the lowest of these (kcal/mol)
COC/C=C\OCCCl: 1.4
COC/C=C/OCCCl: 0.0